Distorted molecules: calculated positions (Å) and forces (kcal/mol/Å, ±0.2); atoms in the order of the SMILES, hydrogens last

C#CC(=C)/C=C\c1cccs1:

Energy above the relaxed shape: 38.4 kcal/mol

| atom | x (Å) | y (Å) | z (Å) | Fx (kcal/mol/Å) | Fy (kcal/mol/Å) | Fz (kcal/mol/Å) |
| --- | --- | --- | --- | --- | --- | --- |
| C1 | -3.569 | -1.288 | -1.651 | -504.7 | -2.3 | -77.1 |
| C2 | -2.518 | -1.282 | -1.493 | 581.9 | 2.2 | 89.8 |
| C3 | -0.966 | -1.287 | -1.210 | -62.3 | 0.7 | -12.4 |
| C4 | -0.081 | -1.004 | -2.178 | -11.6 | -0.7 | 1.6 |
| C5 | -0.559 | -1.681 | 0.154 | -5.6 | 1.4 | -3.5 |
| C6 | 0.201 | -0.980 | 1.012 | -0.1 | -0.2 | -0.6 |
| C7 | 0.762 | 0.358 | 0.925 | 0.4 | 0.5 | 0.2 |
| C8 | 1.509 | 0.924 | 1.934 | -0.3 | -0.1 | -0.1 |
| C9 | 1.894 | 2.263 | 1.676 | -0.6 | -0.5 | -0.4 |
| C10 | 1.428 | 2.704 | 0.471 | -0.2 | -0.5 | 0.1 |
| S11 | 0.535 | 1.497 | -0.354 | 0.1 | 0.3 | 0.0 |
| H12 | -4.616 | -1.287 | -1.823 | 1.5 | -0.2 | 0.8 |
| H13 | -0.411 | -0.730 | -3.169 | 0.5 | -0.1 | -0.1 |
| H14 | 0.979 | -1.041 | -1.978 | 0.0 | -0.4 | 0.8 |
| H15 | -0.944 | -2.634 | 0.495 | 0.1 | -0.6 | 0.5 |
| H16 | 0.414 | -1.455 | 1.963 | 0.2 | -0.2 | 0.1 |
| H17 | 1.754 | 0.384 | 2.837 | 0.1 | 0.1 | -0.1 |
| H18 | 2.481 | 2.868 | 2.348 | 0.5 | 0.3 | 0.5 |
| H19 | 1.564 | 3.671 | 0.018 | 0.1 | 0.2 | -0.1 |

C#CCC(=O)/C=C/[C@@H](O)CC:

Energy above the relaxed shape: 13.8 kcal/mol

| atom | x (Å) | y (Å) | z (Å) | Fx (kcal/mol/Å) | Fy (kcal/mol/Å) | Fz (kcal/mol/Å) |
| --- | --- | --- | --- | --- | --- | --- |
| C1 | 0.143 | 2.809 | 3.024 | -144.6 | -7.1 | 157.2 |
| C2 | 0.901 | 2.829 | 2.173 | 147.4 | 3.8 | -163.3 |
| C3 | 1.911 | 2.847 | 1.052 | -9.9 | -18.5 | 20.2 |
| C4 | 1.499 | 2.033 | -0.168 | -24.7 | 18.9 | -37.0 |
| O5 | 1.583 | 2.543 | -1.293 | 3.5 | -19.6 | 34.2 |
| C6 | 0.906 | 0.681 | 0.056 | 12.6 | 0.3 | 29.8 |
| C7 | 0.511 | -0.097 | -0.955 | -3.6 | -10.2 | 26.7 |
| C8 | -0.080 | -1.485 | -0.797 | -12.0 | 38.9 | 5.0 |
| O9 | 0.059 | -1.967 | 0.527 | -19.1 | -2.8 | -13.7 |
| C10 | -1.580 | -1.405 | -1.100 | -4.4 | -35.2 | 20.4 |
| C11 | -2.195 | -2.825 | -1.131 | 23.9 | -23.2 | 34.5 |
| H12 | -0.610 | 2.753 | 3.817 | 20.8 | 2.9 | -20.5 |
| H13 | 2.133 | 3.850 | 0.718 | 0.4 | 3.9 | 0.9 |
| H14 | 2.842 | 2.360 | 1.388 | -4.7 | 8.1 | 4.4 |
| H15 | 0.843 | 0.355 | 1.122 | -0.2 | 3.8 | -24.4 |
| H16 | 0.578 | 0.317 | -1.924 | 1.6 | 5.5 | -24.9 |
| H17 | 0.402 | -2.097 | -1.542 | 4.9 | -15.6 | -3.4 |
| H18 | 0.982 | -2.029 | 0.701 | 22.8 | -2.8 | 7.4 |
| H19 | -2.066 | -0.836 | -0.281 | 7.0 | -1.2 | -15.5 |
| H20 | -1.740 | -0.961 | -2.066 | -1.2 | 12.5 | -5.8 |
| H21 | -1.774 | -3.478 | -1.912 | 2.4 | 9.9 | 4.4 |
| H22 | -3.248 | -2.811 | -1.303 | -18.2 | 5.0 | -1.5 |
| H23 | -2.027 | -3.378 | -0.131 | -4.8 | 22.8 | -35.0 |

Fc1ccc([C@@H]2N[C@@H]2Oc2ccccc2)cc1:

Energy above the relaxed shape: 221.0 kcal/mol

| atom | x (Å) | y (Å) | z (Å) | Fx (kcal/mol/Å) | Fy (kcal/mol/Å) | Fz (kcal/mol/Å) |
| --- | --- | --- | --- | --- | --- | --- |
| F1 | -4.190 | -0.196 | 1.982 | 70.8 | 2.2 | -65.4 |
| C2 | -3.080 | -0.155 | 0.825 | -191.0 | 96.6 | 155.9 |
| C3 | -2.947 | 0.976 | 0.233 | -48.0 | 227.1 | -48.3 |
| C4 | -2.133 | 1.261 | -0.892 | -54.0 | -238.0 | 152.1 |
| C5 | -1.431 | -0.017 | -1.219 | -189.3 | 88.9 | 200.5 |
| C6 | -0.751 | 0.274 | -2.176 | 298.9 | -52.0 | -280.3 |
| N7 | -0.053 | -0.871 | -2.964 | 7.3 | 117.8 | -61.5 |
| C8 | 0.917 | -0.316 | -2.199 | -29.3 | -11.2 | 66.3 |
| O9 | 1.337 | -1.070 | -1.079 | -22.6 | -2.6 | -26.8 |
| C10 | 1.689 | -0.477 | 0.135 | -95.8 | 135.3 | -257.9 |
| C11 | 1.684 | 0.882 | 0.208 | 8.5 | 61.5 | 29.7 |
| C12 | 2.194 | 1.468 | 1.349 | -53.5 | 123.2 | -52.2 |
| C13 | 2.664 | 0.868 | 2.422 | -2.7 | -143.8 | -42.7 |
| C14 | 2.661 | -0.514 | 2.193 | 10.1 | -99.1 | 65.4 |
| C15 | 2.075 | -1.240 | 0.982 | 142.0 | -73.9 | 294.3 |
| C16 | -1.598 | -1.128 | -0.527 | -4.7 | -75.2 | 30.7 |
| C17 | -2.519 | -1.189 | 0.521 | 117.8 | -210.1 | -4.9 |
| H18 | -3.653 | 1.874 | 0.658 | 43.0 | -51.0 | -23.5 |
| H19 | -2.114 | 2.176 | -1.135 | 19.2 | 144.5 | -66.4 |
| H20 | -0.648 | 1.122 | -2.736 | -15.7 | 44.1 | -28.0 |
| H21 | -0.212 | -1.751 | -2.737 | -38.9 | -110.7 | 34.2 |
| H22 | 1.685 | 0.204 | -2.662 | 29.9 | 31.0 | -14.1 |
| H23 | 1.315 | 1.616 | -0.490 | -4.5 | -15.9 | -12.6 |
| H24 | 2.046 | 2.578 | 1.454 | 7.9 | -22.2 | -13.3 |
| H25 | 3.038 | 1.253 | 3.258 | 30.2 | 39.3 | 71.2 |
| H26 | 3.089 | -1.261 | 3.173 | -29.6 | 49.5 | -74.1 |
| H27 | 2.244 | -2.257 | 0.942 | -2.1 | -42.1 | -6.6 |
| H28 | -0.999 | -1.999 | -0.758 | -2.9 | 1.0 | 0.0 |
| H29 | -2.545 | -1.950 | 1.304 | -1.3 | -14.3 | -21.8 |

CS/C=C/C(=O)CF:

Energy above the relaxed shape: 5.2 kcal/mol

| atom | x (Å) | y (Å) | z (Å) | Fx (kcal/mol/Å) | Fy (kcal/mol/Å) | Fz (kcal/mol/Å) |
| --- | --- | --- | --- | --- | --- | --- |
| C1 | 1.183 | -0.255 | 3.191 | 51.2 | 45.0 | -21.7 |
| S2 | 0.389 | 0.990 | 2.122 | 1.6 | -9.6 | -1.7 |
| C3 | 0.198 | 0.043 | 0.687 | -18.1 | 48.0 | -27.6 |
| C4 | -0.344 | 0.544 | -0.475 | 13.2 | -37.7 | 33.5 |
| C5 | -0.465 | -0.358 | -1.615 | 17.6 | -6.4 | -19.8 |
| O6 | -0.034 | -1.502 | -1.645 | -5.1 | 3.6 | 5.8 |
| C7 | -1.075 | 0.143 | -2.925 | 13.6 | 29.3 | 17.2 |
| F8 | -1.507 | 1.474 | -2.785 | 1.0 | -12.4 | -4.2 |
| H9 | 0.540 | -1.063 | 3.298 | -20.8 | -33.0 | 10.4 |
| H10 | 1.397 | 0.289 | 4.113 | -5.8 | -8.6 | 1.6 |
| H11 | 2.182 | -0.525 | 2.747 | -26.4 | 0.9 | 9.6 |
| H12 | 0.580 | -0.936 | 0.693 | 7.9 | -27.7 | 0.8 |
| H13 | -0.734 | 1.520 | -0.533 | -8.0 | 22.7 | -2.5 |
| H14 | -0.340 | 0.127 | -3.744 | -7.4 | -5.2 | 9.9 |
| H15 | -1.923 | -0.474 | -3.109 | -14.5 | -8.9 | -11.2 |

CS(=O)(=O)/C=C/C=C=O:

Energy above the relaxed shape: 15.0 kcal/mol

| atom | x (Å) | y (Å) | z (Å) | Fx (kcal/mol/Å) | Fy (kcal/mol/Å) | Fz (kcal/mol/Å) |
| --- | --- | --- | --- | --- | --- | --- |
| C1 | 1.343 | 2.095 | 0.708 | 24.2 | 12.4 | 65.5 |
| S2 | -0.140 | 1.246 | 1.065 | 9.1 | -61.2 | 44.1 |
| O3 | 0.098 | 0.306 | 2.183 | -3.5 | 35.1 | -41.7 |
| O4 | -1.169 | 2.210 | 1.167 | -20.5 | 25.9 | 5.1 |
| C5 | -0.481 | 0.307 | -0.343 | 9.8 | -81.5 | -9.9 |
| C6 | -0.412 | -1.127 | -0.293 | -3.4 | 145.5 | 6.0 |
| C7 | -0.743 | -1.878 | -1.401 | -5.0 | -88.3 | -19.8 |
| C8 | -0.681 | -3.246 | -1.256 | -2.9 | -2.9 | -9.8 |
| O9 | -0.627 | -4.413 | -1.145 | -1.6 | 47.5 | -2.9 |
| H10 | 2.152 | 1.379 | 0.572 | -1.3 | 2.9 | -0.5 |
| H11 | 1.567 | 2.790 | 1.628 | -11.2 | -32.5 | -39.6 |
| H12 | 1.168 | 2.691 | -0.135 | -2.4 | 19.4 | -29.2 |
| H13 | -0.754 | 0.833 | -1.257 | 0.1 | -0.7 | 6.9 |
| H14 | -0.127 | -1.479 | 0.654 | 7.2 | -22.1 | 22.0 |
| H15 | -1.065 | -1.503 | -2.363 | 1.5 | 0.5 | 3.8 |

C#CCC(C)(C)C:

Energy above the relaxed shape: 37.4 kcal/mol

| atom | x (Å) | y (Å) | z (Å) | Fx (kcal/mol/Å) | Fy (kcal/mol/Å) | Fz (kcal/mol/Å) |
| --- | --- | --- | --- | --- | --- | --- |
| C1 | 1.378 | -1.343 | -2.509 | -17.3 | 124.5 | 133.9 |
| C2 | 1.279 | -0.493 | -1.582 | 11.1 | -110.8 | -108.2 |
| C3 | 1.113 | 0.413 | -0.525 | -68.6 | 72.8 | 9.2 |
| C4 | -0.171 | 0.264 | 0.356 | -38.6 | -73.3 | -21.3 |
| C5 | -1.441 | 0.313 | -0.543 | 15.3 | -92.7 | 9.8 |
| C6 | -0.193 | -1.165 | 1.018 | 68.3 | -14.3 | -9.5 |
| C7 | -0.332 | 1.239 | 1.468 | 171.2 | 82.6 | -129.1 |
| H8 | 1.532 | -2.036 | -3.207 | 10.0 | -49.6 | -52.8 |
| H9 | 1.930 | 0.466 | 0.108 | 43.7 | 0.5 | 27.1 |
| H10 | 0.962 | 1.443 | -0.979 | 11.8 | -19.6 | 9.8 |
| H11 | -1.455 | -0.561 | -1.323 | 6.0 | 40.5 | 28.9 |
| H12 | -2.282 | 0.091 | 0.114 | -4.5 | 6.3 | -1.9 |
| H13 | -1.560 | 1.222 | -0.999 | -8.3 | 51.9 | -28.9 |
| H14 | -1.047 | -1.462 | 1.620 | -3.3 | 13.7 | 2.9 |
| H15 | 0.787 | -1.257 | 1.643 | -40.2 | 1.9 | -15.5 |
| H16 | -0.073 | -1.972 | 0.250 | -4.0 | 17.1 | 8.8 |
| H17 | -0.309 | 2.270 | 1.014 | -14.5 | -15.3 | 10.5 |
| H18 | -1.098 | 1.083 | 1.981 | -146.6 | -28.8 | 102.6 |
| H19 | 0.591 | 1.271 | 2.007 | 8.5 | -7.4 | 23.8 |

CCBCP(C)C:

Energy above the relaxed shape: 8.2 kcal/mol

| atom | x (Å) | y (Å) | z (Å) | Fx (kcal/mol/Å) | Fy (kcal/mol/Å) | Fz (kcal/mol/Å) |
| --- | --- | --- | --- | --- | --- | --- |
| C1 | -0.493 | 1.792 | -1.936 | -0.5 | -0.5 | 0.2 |
| C2 | -1.187 | 0.485 | -1.562 | 0.4 | 0.3 | -0.1 |
| B3 | -0.325 | -0.644 | -0.902 | -1.5 | 0.6 | 0.6 |
| C4 | 1.177 | -0.494 | -0.548 | 1.4 | 10.7 | -10.0 |
| P5 | 1.364 | -0.033 | 1.230 | -14.4 | -72.9 | 31.0 |
| C6 | 0.925 | -1.876 | 1.937 | 19.8 | 34.1 | -4.9 |
| C7 | -0.253 | 0.656 | 1.729 | -3.9 | 16.1 | -6.0 |
| H8 | -1.188 | 2.510 | -2.368 | 0.1 | 0.1 | -0.1 |
| H9 | 0.302 | 1.623 | -2.662 | 0.2 | 0.0 | -0.2 |
| H10 | -0.036 | 2.263 | -1.064 | 0.1 | 0.3 | 0.2 |
| H11 | -2.038 | 0.678 | -0.897 | 0.1 | -0.2 | 0.0 |
| H12 | -1.656 | 0.038 | -2.448 | 0.0 | 0.0 | 0.0 |
| H13 | -0.887 | -1.660 | -0.607 | 0.4 | 0.2 | -0.6 |
| H14 | 1.684 | 0.334 | -1.040 | -0.9 | -1.3 | -9.8 |
| H15 | 1.759 | -1.403 | -0.705 | 0.5 | 1.4 | 4.5 |
| H16 | 1.735 | -2.559 | 1.685 | 0.6 | 1.5 | -1.2 |
| H17 | 0.863 | -1.819 | 3.024 | 0.0 | 1.8 | -0.7 |
| H18 | -0.011 | -2.272 | 1.548 | 0.1 | 6.4 | -3.6 |
| H19 | -1.150 | 0.087 | 1.483 | 3.5 | -2.5 | -1.4 |
| H20 | -0.245 | 0.833 | 2.804 | 2.4 | -0.6 | -0.5 |
| H21 | -0.299 | 1.626 | 1.236 | -8.3 | 4.6 | 2.7 |

COCCc1cccc(CF)c1:

Energy above the relaxed shape: 6.6 kcal/mol

| atom | x (Å) | y (Å) | z (Å) | Fx (kcal/mol/Å) | Fy (kcal/mol/Å) | Fz (kcal/mol/Å) |
| --- | --- | --- | --- | --- | --- | --- |
| C1 | -2.110 | 1.098 | 3.620 | 1.7 | 0.3 | -2.5 |
| O2 | -2.382 | 0.765 | 2.279 | -26.9 | 11.0 | 3.1 |
| C3 | -1.264 | 0.738 | 1.479 | 64.7 | -78.7 | 48.0 |
| C4 | -1.566 | 0.294 | 0.098 | -15.5 | 8.8 | -18.6 |
| C5 | -0.336 | 0.174 | -0.759 | 0.9 | 0.7 | 3.2 |
| C6 | 0.143 | 1.267 | -1.474 | -0.1 | 0.7 | 0.0 |
| C7 | 1.312 | 1.165 | -2.221 | 0.4 | 0.3 | -0.5 |
| C8 | 2.015 | -0.032 | -2.255 | 0.0 | 0.1 | -0.1 |
| C9 | 1.543 | -1.136 | -1.548 | -0.7 | -0.3 | 0.3 |
| C10 | 2.298 | -2.431 | -1.630 | 0.1 | -0.3 | -0.2 |
| F11 | 1.853 | -3.334 | -0.680 | -0.1 | 0.2 | 0.1 |
| C12 | 0.374 | -1.028 | -0.805 | -0.6 | -0.1 | 0.3 |
| H13 | -3.063 | 1.167 | 4.137 | 0.1 | -0.1 | -0.7 |
| H14 | -1.495 | 0.331 | 4.101 | 0.8 | -0.5 | -1.2 |
| H15 | -1.591 | 2.058 | 3.691 | 0.0 | 0.2 | 0.0 |
| H16 | -0.654 | 1.615 | 1.537 | 2.1 | 24.2 | -3.9 |
| H17 | -0.537 | -0.102 | 1.951 | -25.0 | 34.7 | -20.5 |
| H18 | -2.235 | 1.058 | -0.299 | -3.0 | -2.2 | -9.6 |
| H19 | -2.114 | -0.649 | 0.113 | 0.7 | 0.9 | 2.5 |
| H20 | -0.401 | 2.202 | -1.448 | 0.0 | -0.1 | -0.1 |
| H21 | 1.676 | 2.019 | -2.775 | -0.1 | -0.1 | 0.2 |
| H22 | 2.928 | -0.109 | -2.832 | -0.1 | 0.1 | 0.0 |
| H23 | 3.362 | -2.270 | -1.460 | 0.0 | 0.0 | -0.1 |
| H24 | 2.163 | -2.897 | -2.606 | 0.1 | -0.1 | 0.0 |
| H25 | 0.013 | -1.887 | -0.256 | 0.2 | 0.4 | 0.0 |